Reaction thermochemistry, computed (gas phase, 298.15 K, ±0.7 kcal/mol)

{"reaction": "CS(=O)(=O)c1nnns1 + ClCl → O=S(=O)(CCl)c1nnns1 + Cl", "type": "chlorination of a saturated carbon", "delta_h_kcal_per_mol": -21.6, "delta_g_kcal_per_mol": -21.1}
{"reaction": "C=CC1CC(C(C)=O)CCC1=O + Cl → CC(=O)C1CCC(=O)C(C(C)Cl)C1", "type": "addition of hydrogen chloride to the C=C bond", "delta_h_kcal_per_mol": -19.1, "delta_g_kcal_per_mol": -6.9}
{"reaction": "C=CC1CC(C(C)=O)CCC1=O + O → CC(=O)C1CCC(=O)C(C(C)O)C1", "type": "addition of water to the C=C bond", "delta_h_kcal_per_mol": -12.4, "delta_g_kcal_per_mol": -0.3}
{"reaction": "C=CC1CC(C(C)=O)CCC1=O + ClCl → C=CC1CC(Cl)(C(C)=O)CCC1=O + Cl", "type": "chlorination of a saturated carbon", "delta_h_kcal_per_mol": -31.0, "delta_g_kcal_per_mol": -29.7}
{"reaction": "C=CC1CC(C(C)=O)CCC1=O + CN → C=CC1CC(C(C)=NC)CCC1=O + O", "type": "imine formation with methylamine", "delta_h_kcal_per_mol": -0.9, "delta_g_kcal_per_mol": 0.6}
{"reaction": "Brc1ccc2ccccc2c1 + ClCl → Clc1c(Br)ccc2ccccc12 + Cl", "type": "chlorination of the aromatic ring", "delta_h_kcal_per_mol": -27.1, "delta_g_kcal_per_mol": -26.4}
{"reaction": "Brc1ccc2ccccc2c1 + O[N+](=O)[O-] → O=[N+]([O-])c1ccc2ccc(Br)cc2c1 + O", "type": "nitration of the aromatic ring with nitric acid", "delta_h_kcal_per_mol": -30.0, "delta_g_kcal_per_mol": -28.6}
{"reaction": "Brc1ccc2ccccc2c1 + Cl → Clc1ccc2ccccc2c1 + Br", "type": "exchange of bromine for chlorine", "delta_h_kcal_per_mol": 1.1, "delta_g_kcal_per_mol": 1.1}
{"reaction": "Brc1ccc2ccccc2c1 + O[N+](=O)[O-] → O=[N+]([O-])c1cccc2ccc(Br)cc12 + O", "type": "nitration of the aromatic ring with nitric acid", "delta_h_kcal_per_mol": -26.2, "delta_g_kcal_per_mol": -24.8}
{"reaction": "O=C(O)C1CCC(=O)C(C(F)(F)F)C1 → O=C1CCCCC1C(F)(F)F + O=C=O", "type": "loss of carbon dioxide", "delta_h_kcal_per_mol": -6.4, "delta_g_kcal_per_mol": -17.4}
{"reaction": "O=C(O)C1CCC(=O)C(C(F)(F)F)C1 + NO → O=C(O)C1CCC(=NO)C(C(F)(F)F)C1 + O", "type": "oxime formation", "delta_h_kcal_per_mol": -11.7, "delta_g_kcal_per_mol": -10.2}
{"reaction": "O=C(O)C1CCC(=O)C(C(F)(F)F)C1 + CN → CN=C1CCC(C(=O)O)CC1C(F)(F)F + O", "type": "imine formation with methylamine", "delta_h_kcal_per_mol": -1.6, "delta_g_kcal_per_mol": -0.6}
{"reaction": "O=C(O)C1CCC(=O)C(C(F)(F)F)C1 + CO → COC(=O)C1CCC(=O)C(C(F)(F)F)C1 + O", "type": "esterification with methanol", "delta_h_kcal_per_mol": -5.3, "delta_g_kcal_per_mol": -4.0}
{"reaction": "NC1=NOCC1 + ClCl → NC1=NOC(Cl)C1 + Cl", "type": "chlorination of a saturated carbon", "delta_h_kcal_per_mol": -33.4, "delta_g_kcal_per_mol": -32.8}
{"reaction": "NC1=NOCC1 + ClCl → NC1=NOCC1Cl + Cl", "type": "chlorination of a saturated carbon", "delta_h_kcal_per_mol": -28.2, "delta_g_kcal_per_mol": -27.8}
{"reaction": "NC1=NOCC1 + [H][H] → NC1CCON1", "type": "hydrogenation of the C=N bond", "delta_h_kcal_per_mol": -9.4, "delta_g_kcal_per_mol": -0.6}